**Bond lengths and angles (calculated, isolated molecules, atoms numbered as in the SMILES, hydrogens last)**

OCC[C@@H]1C[C@@H](F)[C@H]2C[C@@H](F)C[C@H]12

bond,length (Å)
O1-C2,1.422
C2-C3,1.514
C3-C4,1.526
C4-C5,1.564
C5-C6,1.537
C6-F7,1.397
C6-C8,1.509
C8-C9,1.520
C9-C10,1.548
C10-F11,1.396
C10-C12,1.540
C12-C13,1.520
C13-C4,1.532
C13-C8,1.521

angle,value (degrees)
O1-C2-C3,107.8
C2-C3-C4,113.4
C3-C4-C5,112.6
C3-C4-C13,113.4
C5-C4-C13,102.1
C4-C5-C6,107.7
C5-C6-F7,109.5
C5-C6-C8,102.5
F7-C6-C8,109.5
C6-C8-C9,126.0
C6-C8-C13,102.1
C9-C8-C13,103.4
C8-C9-C10,103.2
C9-C10-F11,109.0

OCC[C@@H]1C[C@H](F)[C@@H]2C[C@H](F)C[C@H]12

bond,length (Å)
O1-C2,1.423
C2-C3,1.514
C3-C4,1.521
C4-C5,1.528
C5-C6,1.516
C6-F7,1.389
C6-C8,1.532
C8-C9,1.534
C9-C10,1.515
C10-F11,1.387
C10-C12,1.515
C12-C13,1.535
C13-C4,1.542
C13-C8,1.566

angle,value (degrees)
O1-C2-C3,108.1
C2-C3-C4,113.3
C3-C4-C5,115.6
C3-C4-C13,114.9
C5-C4-C13,103.2
C4-C5-C6,101.7
C5-C6-F7,112.4
C5-C6-C8,105.3
F7-C6-C8,112.1
C6-C8-C9,113.8
C6-C8-C13,104.6
C9-C8-C13,105.8
C8-C9-C10,103.0
C9-C10-F11,112.1

OCC[C@@H]1C[C@H](F)C[C@@H]1OCc1cccnc1

bond,length (Å)
O1-C2,1.413
C2-C3,1.523
C3-C4,1.534
C4-C5,1.532
C5-C6,1.529
C6-F7,1.393
C6-C8,1.535
C8-C9,1.528
C9-O10,1.427
O10-C11,1.421
C11-C12,1.505
C12:C13,1.394
C13:C14,1.386
C14:C15,1.392
C15:N16,1.333
N16:C17,1.336
C9-C4,1.529
C17:C12,1.391

angle,value (degrees)
O1-C2-C3,114.4
C2-C3-C4,118.2
C3-C4-C5,117.2
C3-C4-C9,118.9
C5-C4-C9,102.3
C4-C5-C6,104.4
C5-C6-F7,110.1
C5-C6-C8,106.3
F7-C6-C8,110.3
C6-C8-C9,105.3
C8-C9-O10,110.5
C8-C9-C4,102.2
O10-C9-C4,109.0
C9-O10-C11,114.1